Deprotonation enthalpies of COCC(C)(C)C(N)=O, computed (gas phase, 298.15 K, ±0.5 kcal/mol):

ion formed: atom | deprotonation enthalpy (kcal/mol)
- COCC(C)(C)C([NH-])=O: N | 358.6